# Bond strengths (computed, gas phase, 298.15 K, from a machine-learned potential, ±2 kJ/mol)

## O=C(Cc1ccccc1)OCc1ccccc1

bond  radicals formed                                     bond dissociation enthalpy (kJ/mol)
C-C   O=[C]OCc1ccccc1 + [CH2]c1ccccc1 (benzyl radical)    340.1
C-C   [CH2]C(=O)OCc1ccccc1 + [c]1ccccc1 (phenyl radical)  415.5
C-O   O=[C]Cc1ccccc1 + [O]Cc1ccccc1                       421.9
C-O   [O]C(=O)Cc1ccccc1 + [CH2]c1ccccc1 (benzyl radical)  323.7
C-C   [CH2]OC(=O)Cc1ccccc1 + [c]1ccccc1 (phenyl radical)  430.4
C-H   O=C([CH]c1ccccc1)OCc1ccccc1 + [H] (hydrogen atom)   356.5
C-H   O=C(Cc1[c]cccc1)OCc1ccccc1 + [H] (hydrogen atom)    472.4
C-H   O=C(Cc1c[c]ccc1)OCc1ccccc1 + [H] (hydrogen atom)    471.1
C-H   O=C(Cc1cc[c]cc1)OCc1ccccc1 + [H] (hydrogen atom)    472.1
C-H   O=C(Cc1ccccc1)O[CH]c1ccccc1 + [H] (hydrogen atom)   366.9
C-H   O=C(Cc1ccccc1)OCc1[c]cccc1 + [H] (hydrogen atom)    471.8
C-H   O=C(Cc1ccccc1)OCc1c[c]ccc1 + [H] (hydrogen atom)    471.5
C-H   O=C(Cc1ccccc1)OCc1cc[c]cc1 + [H] (hydrogen atom)    471.7

## Clc1cc2cccc(Cl)c2[nH]1

bond  radicals formed                                 bond dissociation enthalpy (kJ/mol)
C-Cl  [Cl] (chlorine atom) + Clc1cccc2c[c][nH]c12     424.6
C-Cl  Clc1cc2ccc[c]c2[nH]1 + [Cl] (chlorine atom)     412.9
C-H   Clc1[c]c2cccc(Cl)c2[nH]1 + [H] (hydrogen atom)  507.6
C-H   Clc1cc2[c]ccc(Cl)c2[nH]1 + [H] (hydrogen atom)  476.8
C-H   Clc1cc2c[c]cc(Cl)c2[nH]1 + [H] (hydrogen atom)  474.0
C-H   Clc1cc2cc[c]c(Cl)c2[nH]1 + [H] (hydrogen atom)  480.5
N-H   ClC1=Cc2cccc(Cl)c2[N]1 + [H] (hydrogen atom)    384.9

## O=C=CCB(O)O

bond  radicals formed                       bond dissociation enthalpy (kJ/mol)
C-C   [CH]=C=O + [CH2]B(O)O                 368.7
C-B   [CH2]C=C=O + O[B]O                    387.4
B-O   O=C=CC[B]O + [OH] (hydroxyl radical)  630.0
C-H   O=C=[C]CB(O)O + [H] (hydrogen atom)   415.4
C-H   O=C=C[CH]B(O)O + [H] (hydrogen atom)  344.6
O-H   [O]B(O)CC=C=O + [H] (hydrogen atom)   472.3

## COC(=O)CC(C)Cl

bond  radicals formed                           bond dissociation enthalpy (kJ/mol)
C-O   [CH3] (methyl radical) + CC(Cl)CC([O])=O  371.8
C-O   C[O] (methoxy radical) + CC(Cl)C[C]=O     421.3
C-C   CO[C]=O + [CH2]C(C)Cl                     389.4
C-C   [CH2]C(=O)OC + C[CH]Cl                    351.8
C-C   COC(=O)C[CH]Cl + [CH3] (methyl radical)   374.0
C-Cl  C[CH]CC(=O)OC + [Cl] (chlorine atom)      355.7
C-H   [CH2]OC(=O)CC(C)Cl + [H] (hydrogen atom)  416.9
C-H   COC(=O)[CH]C(C)Cl + [H] (hydrogen atom)   398.6
C-H   COC(=O)C[C](C)Cl + [H] (hydrogen atom)    407.0
C-H   [CH2]C(Cl)CC(=O)OC + [H] (hydrogen atom)  426.8